Isomers of C10H12O (computed, gas phase, 298.15 K, from a machine-learned potential, ±0.9 kJ/mol):

isomer	relative enthalpy (kJ/mol)
C=C(C)/C=C/C(=O)CC#CC	0
C=C(C)/C=C\C(=O)CC#CC	26